Distorted molecules, calculated positions (Å), relaxed positions (Å), forces (eV/Å, ±0.009) and work on the way back, half of force times distance (eV). Atoms in the order of the SMILES, hydrogens last

CC(C)(C)CCc1ccc(F)cc1

atom x y z x0 y0 z0 Fx Fy Fz work
C1 -1.605 -0.738 2.377 -1.583 -0.705 2.354 0.063 1.533 -1.763 0.046
C2 -0.279 -1.219 1.809 -0.272 -1.215 1.759 0.338 0.661 -1.681 0.045
C3 -0.354 -2.715 1.709 -0.325 -2.739 1.679 1.750 -2.183 -1.485 0.074
C4 0.915 -0.767 2.666 0.891 -0.806 2.661 -1.629 -2.416 0.817 0.065
C5 -0.060 -0.669 0.345 -0.073 -0.678 0.335 -1.319 0.286 0.705 0.004
C6 -0.035 0.869 0.192 0.002 0.844 0.192 2.083 -1.193 -0.262 0.053
C7 0.229 1.230 -1.248 0.204 1.250 -1.243 -1.791 0.415 -0.356 0.026
C8 1.495 1.350 -1.789 1.487 1.365 -1.777 -0.141 -0.014 0.426 0.003
C9 1.673 1.704 -3.118 1.688 1.700 -3.112 -0.813 0.078 -0.051 -0.006
C10 0.568 1.952 -3.921 0.579 1.918 -3.908 0.577 -0.672 1.527 0.025
F11 0.781 2.255 -5.191 0.761 2.247 -5.200 -0.237 0.274 -0.710 0.004
C12 -0.710 1.824 -3.398 -0.709 1.814 -3.420 0.482 0.130 -0.869 0.009
C13 -0.898 1.469 -2.093 -0.885 1.478 -2.082 1.885 -0.256 1.181 0.018
H14 -1.545 0.355 2.494 -1.570 0.376 2.494 -0.285 -0.213 -0.025 0.001
H15 -2.466 -0.968 1.695 -2.427 -0.955 1.709 0.766 0.065 0.671 0.020
H16 -1.753 -1.130 3.334 -1.758 -1.160 3.330 -0.444 -0.794 1.421 0.010
H17 -1.178 -3.092 1.039 -1.151 -3.067 1.047 0.643 0.576 0.777 0.019
H18 -0.434 -3.194 2.689 -0.465 -3.173 2.671 -0.188 0.080 -0.040 0.004
H19 0.632 -3.174 1.234 0.600 -3.140 1.263 -1.781 0.982 0.891 0.058
H20 0.782 -1.288 3.632 0.783 -1.262 3.646 0.280 0.445 -0.118 0.005
H21 0.920 0.261 2.823 0.933 0.274 2.801 0.051 1.775 0.273 0.009
H22 1.840 -1.102 2.267 1.843 -1.133 2.241 0.810 -0.208 -0.533 0.011
H23 -0.888 -1.011 -0.287 -0.891 -1.045 -0.294 0.063 -0.250 0.046 0.004
H24 0.845 -1.087 -0.061 0.846 -1.109 -0.076 0.471 -0.187 -0.132 0.003
H25 -0.940 1.288 0.553 -0.917 1.298 0.565 -0.732 0.535 0.278 -0.004
H26 0.827 1.214 0.779 0.822 1.235 0.795 -0.388 0.289 0.079 0.005
H27 2.335 1.191 -1.129 2.346 1.198 -1.140 0.223 -0.014 -0.146 0.002
H28 2.634 1.797 -3.534 2.678 1.797 -3.532 1.025 0.095 -0.419 0.022
H29 -1.516 1.982 -4.054 -1.549 1.997 -4.074 -1.004 0.238 -0.622 0.025
H30 -1.865 1.390 -1.664 -1.888 1.398 -1.684 -0.763 -0.058 0.118 0.007

Sum of the work: 0.566 eV. Energy above the relaxed shape: 0.570 eV

COC(=O)CC(=O)C(=O)Cc1ccc(Cl)cc1

atom x y z x0 y0 z0 Fx Fy Fz work
C1 -0.752 -1.827 -1.529 -0.752 -1.827 -1.529 0.019 -0.014 0.026 0.000
O2 -0.877 -1.381 -0.170 -0.877 -1.381 -0.170 -0.021 0.022 -0.032 0.000
C3 -1.769 -2.052 0.572 -1.769 -2.052 0.572 0.014 -0.035 -0.041 0.000
O4 -2.437 -2.964 0.171 -2.437 -2.964 0.171 0.014 0.031 0.032 0.000
C5 -1.813 -1.507 1.984 -1.813 -1.507 1.984 -0.032 0.017 -0.034 0.000
C6 -1.172 -0.147 2.076 -1.172 -0.147 2.076 0.607 -0.819 0.346 0.000
O7 -1.800 0.885 2.116 -1.800 0.885 2.116 0.272 0.047 -0.051 0.000
C8 0.362 -0.110 2.160 0.362 -0.110 2.160 3.306 -5.665 2.149 0.000
O9 1.138 -1.392 2.631 0.959 -1.096 2.522 -4.460 7.311 -2.700 1.628
C10 1.027 1.192 1.785 1.027 1.192 1.785 0.330 -0.859 0.341 0.000
C11 1.066 1.314 0.279 1.066 1.314 0.279 -0.048 -0.047 -0.165 0.000
C12 0.044 1.956 -0.418 0.044 1.956 -0.418 0.010 -0.007 0.071 0.000
C13 0.063 2.022 -1.806 0.063 2.022 -1.806 0.007 0.008 -0.014 0.000
C14 1.116 1.439 -2.497 1.116 1.439 -2.497 0.013 -0.017 -0.024 0.000
Cl15 1.141 1.505 -4.227 1.141 1.505 -4.227 -0.004 0.006 0.016 0.000
C16 2.147 0.794 -1.826 2.147 0.794 -1.826 -0.031 0.028 0.036 0.000
C17 2.110 0.732 -0.438 2.110 0.732 -0.438 0.069 -0.043 0.023 0.000
H18 -1.707 -1.740 -2.038 -1.707 -1.740 -2.038 -0.019 0.002 -0.011 0.000
H19 -0.013 -1.173 -1.977 -0.013 -1.173 -1.977 -0.001 -0.002 0.000 0.000
H20 -0.423 -2.862 -1.551 -0.423 -2.862 -1.551 -0.001 0.005 0.000 0.000
H21 -1.277 -2.215 2.615 -1.277 -2.215 2.615 0.053 0.028 0.006 0.000
H22 -2.851 -1.449 2.297 -2.851 -1.449 2.297 -0.002 0.016 -0.015 0.000
H23 2.033 1.178 2.197 2.033 1.178 2.197 0.027 0.072 -0.016 0.000
H24 0.459 2.017 2.211 0.459 2.017 2.211 -0.082 -0.085 0.065 0.000
H25 -0.778 2.398 0.128 -0.778 2.398 0.128 -0.012 -0.001 -0.001 0.000
H26 -0.727 2.518 -2.348 -0.727 2.518 -2.348 -0.011 0.010 0.000 0.000
H27 2.959 0.350 -2.382 2.959 0.350 -2.382 0.009 -0.007 0.001 0.000
H28 2.904 0.222 0.093 2.904 0.222 0.093 -0.023 -0.003 -0.008 0.000

Sum of the work: 1.628 eV. Energy above the relaxed shape: 2.455 eV